Bond dissociation enthalpies of COC(=O)N(C(=O)C(c1cc(Br)n[nH]1)C(S)Br)C1COCO1 (computed, isolated molecules, 298.15 K, some bonds left out, from a machine-learned potential, ±0.03 eV):

bond: radicals formed, bond dissociation enthalpy (eV)
C-O: [CH3] + [O]C(=O)N(C(=O)C(c1cc(Br)n[nH]1)C(S)Br)C1COCO1, 3.855
C-O: C[O] + O=[C]N(C(=O)C(c1cc(Br)n[nH]1)C(S)Br)C1COCO1, 4.310
C-N: CO[C]=O + O=C([N]C1COCO1)C(c1cc(Br)n[nH]1)C(S)Br, 4.196
C-N: COC(=O)[N]C1COCO1 + O=[C]C(c1cc(Br)n[nH]1)C(S)Br, 4.113
C-C: COC(=O)N([C]=O)C1COCO1 + SC(Br)[CH]c1cc(Br)n[nH]1, 3.110
C-C: COC(=O)N(C(=O)[CH]C(S)Br)C1COCO1 + Brc1c[c][nH]n1, 4.531
C-Br: COC(=O)N(C(=O)C(c1c[c]n[nH]1)C(S)Br)C1COCO1 + [Br], 3.726
C-C: COC(=O)N(C(=O)[CH]c1cc(Br)n[nH]1)C1COCO1 + S[CH]Br, 2.796
C-S: COC(=O)N(C(=O)C([CH]Br)c1cc(Br)n[nH]1)C1COCO1 + [SH], 3.188
C-Br: COC(=O)N(C(=O)C([CH]S)c1cc(Br)n[nH]1)C1COCO1 + [Br], 2.761
C-N: COC(=O)[N]C(=O)C(c1cc(Br)n[nH]1)C(S)Br + [CH]1COCO1, 4.151
C-H: COC(=O)N(C(=O)[C](c1cc(Br)n[nH]1)C(S)Br)C1COCO1 + [H], 3.684
C-H: COC(=O)N(C(=O)C(c1[c]c(Br)n[nH]1)C(S)Br)C1COCO1 + [H], 5.316
N-H: COC(=O)N(C(=O)C(C1=CC(Br)=N[N]1)C(S)Br)C1COCO1 + [H], 4.607
C-H: COC(=O)N(C(=O)C([C](S)Br)c1cc(Br)n[nH]1)C1COCO1 + [H], 4.056
S-H: COC(=O)N(C(=O)C(c1cc(Br)n[nH]1)C([S])Br)C1COCO1 + [H], 3.791
C-H: COC(=O)N([C]1COCO1)C(=O)C(c1cc(Br)n[nH]1)C(S)Br + [H], 4.136
C-H: COC(=O)N(C(=O)C(c1cc(Br)n[nH]1)C(S)Br)C1[CH]OCO1 + [H], 4.130
C-H: COC(=O)N(C(=O)C(c1cc(Br)n[nH]1)C(S)Br)C1CO[CH]O1 + [H], 4.137